**Tautomers (calculated, isolated molecules, 298.15 K, ±0.4 to 1 kcal/mol)**

| tautomer A | tautomer B | ΔH (A to B) (kcal/mol) | ΔG (A to B) (kcal/mol) |
| --- | --- | --- | --- |
| c1n[nH]c2c1CSC1CCCCC21 | c1[nH]nc2c1CSC1CCCCC21 | -0.4 | -0.3 |
| c1n[nH]c2c1OCNC2 | c1[nH]nc2c1OCNC2 | -1.5 | -1.4 |
| c1nn[nH]c1COC1CCCOC1 | c1[nH]nnc1COC1CCCOC1 | -0.3 | -0.3 |
| c1n[nH]nc1COC1CCCOC1 | c1[nH]nnc1COC1CCCOC1 | 3.4 | 2.9 |
| c1c2c(cc3[nH]nnc13)CCCS2 | c1c2c(cc3n[nH]nc13)SCCC2 | -0.1 | 0.0 |
| c1c2c(cc3[nH]nnc13)SCCC2 | c1c2c(cc3n[nH]nc13)SCCC2 | 0.6 | 0.8 |
| C1=CN=C(NC2NC3OCOCC3CS2)C1 | c1c[nH]c(NC2NC3OCOCC3CS2)c1 | -4.7 | -4.4 |
| C1=CNC(=NC2NC3OCOCC3CS2)C1 | c1c[nH]c(NC2NC3OCOCC3CS2)c1 | -7.1 | -6.4 |
| C1=CN=C(NCc2ccncc2)C1 | c1c[nH]c(NCc2ccncc2)c1 | -4.1 | -4.0 |
| C1=CNC(=NCc2ccncc2)C1 | c1c[nH]c(NCc2ccncc2)c1 | -5.6 | -4.7 |
| C1=CC(=CC23CCCC2CSCC3)N=CN1 | c1cc(CC23CCCC2CSCC3)ncn1 | -19.7 | -19.1 |
| C1=CC(=CC23CCCC2CSCC3)NC=N1 | c1cc(CC23CCCC2CSCC3)ncn1 | -18.1 | -18.6 |
| c1cc(CC2CCCCc3n[nH]nc3S2)cs1 | c1cc(CC2CCCCc3nn[nH]c3S2)cs1 | 0.8 | 1.4 |
| c1cc(CC2CCCCc3[nH]nnc3S2)cs1 | c1cc(CC2CCCCc3nn[nH]c3S2)cs1 | -2.3 | -1.7 |
| c1cc(CC2CNCC3CCCC32)n[nH]1 | c1cc(CC2CNCC3CCCC32)[nH]n1 | -0.7 | 0.1 |
| C1=C2CCN=C2C(NCC2CCC2CCCc2cc[nH]c2)=CN1 | c1cc(CCCC2CCC2CNc2cncc3c2NCC3)c[nH]1 | -14.5 | -12.5 |
| c1cc(CCCC2CCCCCC2)n[nH]1 | c1cc(CCCC2CCCCCC2)[nH]n1 | 0.2 | 0.3 |
| c1cc(CCc2ccns2)c2c[nH]nc2c1 | c1cc(CCc2ccns2)c2cn[nH]c2c1 | -3.5 | -3.8 |